# Bond lengths and angles (calculated, isolated molecules, atoms numbered as in the SMILES, hydrogens last)

## CC(=O)[SiH2]OCc1ccccc1

bond	length (Å)
C1-C2	1.503
C2=O3	1.222
C2-Si4	1.916
Si4-O5	1.641
O5-C6	1.427
C6-C7	1.502
C7:C8	1.394
C8:C9	1.392
C9:C10	1.390
C10:C11	1.393
C11:C12	1.390
C12:C7	1.394

angle	value (degrees)
C1-C2-O3	121.7
C1-C2-Si4	124.3
O3-C2-Si4	113.9
C2-Si4-O5	116.4
Si4-O5-C6	122.3
O5-C6-C7	111.6
C6-C7-C8	120.5
C6-C7-C12	120.3
C8-C7-C12	119.2
C7-C8-C9	120.5
C8-C9-C10	119.9
C9-C10-C11	119.9
C10-C11-C12	120.0
C11-C12-C7	120.5

## CC(C)(C)CO[SiH2]C(=O)O

bond	length (Å)
C1-C2	1.526
C2-C3	1.525
C2-C4	1.526
C2-C5	1.523
C5-O6	1.430
O6-Si7	1.619
Si7-C8	1.916
C8=O9	1.208
C8-O10	1.353

angle	value (degrees)
C1-C2-C3	110.2
C1-C2-C4	109.9
C1-C2-C5	109.7
C3-C2-C4	110.0
C3-C2-C5	109.8
C4-C2-C5	107.2
C2-C5-O6	110.5
C5-O6-Si7	123.7
O6-Si7-C8	108.9
Si7-C8-O9	124.5
Si7-C8-O10	113.5
O9-C8-O10	121.9